Isomers, calculated (isolated molecules, 298.15 K, from a machine-learned potential, ±0.19 kcal/mol)

C8H12:

| isomer | relative enthalpy (kcal/mol) |
| --- | --- |
| C/C=C/C=C/C1CC1 | 0.0 |
| C/C=C\C=C\C1CC1 | 1.1 |
| C/C=C/C=C\C1CC1 | 1.5 |
| C/C=C\C=C/C1CC1 | 2.7 |

C6H6BrNO:

| isomer | relative enthalpy (kcal/mol) |
| --- | --- |
| C#CCCC(=O)/N=C\Br | 0.0 |
| C#CCCC(=O)/N=C/Br | 2.0 |

C12H15N3OS3Si:

| isomer | relative enthalpy (kcal/mol) |
| --- | --- |
| C[Si@@](CS)(COCc1ccccn1)[C@H]1Sc2nnsc21 | 0.0 |
| C[Si@@](CS)(COCc1ccccn1)[C@@H]1Sc2nnsc21 | 0.8 |